# Vibrations, calculated (isolated molecules, harmonic)

## COc1ccc(-c2cccnc2[Si](C)(C)C)cc1, C15H19NOSi

Vibrational wavenumbers, cm⁻¹: 32, 39, 44, 67, 94, 102, 133, 152, 162, 166, 172, 186, 202, 219, 232, 239, 260, 274, 317, 340, 372, 422, 454, 464, 484, 546, 567, 590, 630, 646, 666, 682, 699, 705, 743, 751, 764, 775, 792, 821, 825, 829, 850, 864, 867, 874, 955, 965, 979, 999, 1014, 1036, 1076, 1084, 1118, 1126, 1156, 1183, 1194, 1213, 1231, 1239, 1283, 1283, 1286, 1293, 1315, 1334, 1338, 1427, 1449, 1454, 1458, 1460, 1468, 1469, 1470, 1477, 1481, 1506, 1518, 1557, 1591, 1619, 1622, 1664, 3021, 3025, 3027, 3030, 3089, 3101, 3107, 3109, 3119, 3124, 3132, 3159, 3166, 3177, 3179, 3184, 3206, 3206, 3218
Zero-point energy: 190.0 kcal/mol
Entropy at 298.15 K (vibrations below 60 cm^-1 counted as 60): 590.6 J/(mol K)
Rotational constants (GHz): 0.622, 0.251, 0.203

## CO[C@@]12CCC[C@@H](F)[C@@H]1CN(P(C)C)CCC[C@@]2(O)[N+](=O)[O-], C14H26FN2O4P

Vibrational wavenumbers, cm⁻¹: 28, 59, 66, 91, 111, 117, 131, 134, 162, 172, 193, 196, 210, 216, 224, 242, 249, 260, 271, 285, 291, 312, 315, 325, 348, 358, 386, 392, 401, 440, 445, 476, 482, 499, 516, 543, 568, 590, 642, 671, 681, 702, 713, 734, 764, 811, 818, 837, 856, 861, 867, 886, 895, 906, 925, 955, 958, 966, 990, 1011, 1018, 1032, 1067, 1079, 1086, 1100, 1115, 1136, 1149, 1155, 1169, 1183, 1204, 1214, 1218, 1234, 1258, 1259, 1282, 1300, 1310, 1319, 1323, 1328, 1347, 1368, 1374, 1377, 1382, 1388, 1394, 1400, 1400, 1405, 1416, 1425, 1426, 1461, 1467, 1472, 1478, 1479, 1483, 1483, 1490, 1497, 1504, 1505, 1508, 1514, 1520, 1620, 3020, 3024, 3027, 3029, 3039, 3047, 3051, 3053, 3054, 3062, 3084, 3088, 3093, 3096, 3103, 3104, 3107, 3109, 3109, 3120, 3122, 3123, 3132, 3145, 3148, 3718
Zero-point energy: 256.6 kcal/mol
Entropy at 298.15 K (vibrations below 60 cm^-1 counted as 60): 638.7 J/(mol K)
Rotational constants (GHz): 0.369, 0.236, 0.184